Bond dissociation enthalpies, calculated (isolated molecules, 298.15 K, machine-learned potential, ±1.9 kJ/mol)

CCC1CC(OC)CO1

bond: radicals formed; bond dissociation enthalpy (kJ/mol)
C-O: CCC1CC([O])CO1 + [CH3]; 349.8
C-O: CCC1C[CH]CO1 + C[O]; 355.8
C-C: [CH2]C + COC1C[CH]OC1; 361.3
C-C: [CH3] + [CH2]C1CC(OC)CO1; 379.3
C-H: CCC1CC(OC)[CH]O1 + [H]; 387.4
C-H: CC[C]1CC(OC)CO1 + [H]; 393.9
C-H: [CH2]OC1COC(CC)C1 + [H]; 400.5
C-H: CCC1C[C](OC)CO1 + [H]; 402.0
C-H: C[CH]C1CC(OC)CO1 + [H]; 418.7
C-H: CCC1[CH]C(OC)CO1 + [H]; 418.7
C-H: [CH2]CC1CC(OC)CO1 + [H]; 425.1

CNc1ncno1

C-N: [CH3] + [NH]c1ncno1; 336.1
C-H: [CH2]Nc1ncno1 + [H]; 394.8
N-H: C[N]c1ncno1 + [H]; 398.9
C-N: C[NH] + [c]1ncno1; 483.0
C-H: CNc1n[c]no1 + [H]; 491.9

CS(=O)C1=NNCC1

C-S: [CH3] + O=[S]C1=NNCC1; 208.5
C-S: C[S]=O + [C]1=NNCC1; 269.8
C-H: CS(=O)C1=NNC[CH]1 + [H]; 341.4
N-H: CS(=O)C1=N[N]CC1 + [H]; 363.8
C-H: CS(=O)C1=NN[CH]C1 + [H]; 377.8
C-H: [CH2]S(=O)C1=NNCC1 + [H]; 424.6

C#Cc1ccncc1

C-H: C#Cc1c[c]ncc1 + [H]; 450.3
C-H: C#Cc1[c]cncc1 + [H]; 479.0
C-H: [C]#Cc1ccncc1 + [H]; 556.0
C-C: [C]#C + [c]1ccncc1; 578.9

C1NCC2CCC2O1

C-H: [CH]1NCOC2CCC12 + [H]; 390.8
C-H: [CH]1NCC2CCC2O1 + [H]; 398.3
C-H: C1NCC2CC[C]2O1 + [H]; 408.2
N-H: C1[N]CC2CCC2O1 + [H]; 414.3
C-H: C1NC[C]2CCC2O1 + [H]; 421.5
C-H: [CH]1CC2OCNCC12 + [H]; 423.9
C-H: [CH]1CC2CNCOC12 + [H]; 424.6

NNc1csnn1

N-N: [NH2] + [NH]c1csnn1; 227.0
N-H: N[N]c1csnn1 + [H]; 326.5
N-H: [NH]Nc1csnn1 + [H]; 336.8
C-N: [NH]N + [c]1csnn1; 370.5
C-H: NNc1[c]snn1 + [H]; 471.5